**Enthalpies of homolysis (calculated, isolated molecules, 298.15 K, ±2 kJ/mol)**

**CC(=O)CC1COC(=O)C1C(F)F**

bond	radicals formed	enthalpy of homolysis (kJ/mol)
C-C	[CH2]C(C)=O + O=C1OC[CH]C1C(F)F	352.9
C-C	C[C]=O + [CH2]C1COC(=O)C1C(F)F	353.9
C-C	[CH3] + O=[C]CC1COC(=O)C1C(F)F	360.0
C-C	CC(=O)CC1[CH]C(=O)OC1 + F[CH]F	375.5
C-H	CC(=O)[CH]C1COC(=O)C1C(F)F + [H]	389.7
C-H	CC(=O)CC1COC(=O)[C]1C(F)F + [H]	398.0
C-H	[CH2]C(=O)CC1COC(=O)C1C(F)F + [H]	403.4
C-H	CC(=O)C[C]1COC(=O)C1C(F)F + [H]	407.2
C-H	CC(=O)CC1[CH]OC(=O)C1C(F)F + [H]	413.0
C-H	CC(=O)CC1COC(=O)C1[C](F)F + [H]	432.5
C-F	CC(=O)CC1COC(=O)C1[CH]F + [F]	505.1

**OB(O)C1CCNCO1**

bond	radicals formed	enthalpy of homolysis (kJ/mol)
C-H	OB(O)[C]1CCNCO1 + [H]	366.0
C-H	OB(O)C1CCN[CH]O1 + [H]	406.1
N-H	OB(O)C1CC[N]CO1 + [H]	413.6
C-B	O[B]O + [CH]1CCNCO1	419.1
C-H	OB(O)C1[CH]CNCO1 + [H]	419.2
C-H	OB(O)C1C[CH]NCO1 + [H]	421.4
O-H	[O]B(O)C1CCNCO1 + [H]	496.1
B-O	[OH] + O[B]C1CCNCO1	641.0

**CSCC(C)C(C)=O**

bond	radicals formed	enthalpy of homolysis (kJ/mol)
C-C	[CH2]SC + C[CH]C(C)=O	302.2
C-S	[CH3] + CC(=O)C(C)C[S]	306.8
C-S	C[S] + [CH2]C(C)C(C)=O	308.9
C-C	CSC[CH]C(C)=O + [CH3]	331.3
C-C	C[CH]CSC + C[C]=O	336.6
C-C	CSCC(C)[C]=O + [CH3]	353.3
C-H	CSC[C](C)C(C)=O + [H]	363.0
C-H	CS[CH]C(C)C(C)=O + [H]	389.8
C-H	[CH2]SCC(C)C(C)=O + [H]	390.2
C-H	[CH2]C(=O)C(C)CSC + [H]	402.2
C-H	[CH2]C(CSC)C(C)=O + [H]	424.2

**C#CCC(=O)NC[N+](=O)[O-]**

bond	radicals formed	enthalpy of homolysis (kJ/mol)
C-N	C#CCC(=O)N[CH2] + O=[N+][O-]	229.0
C-C	C#C[CH2] + O=[C]NC[N+](=O)[O-]	332.6
C-H	C#C[CH]C(=O)NC[N+](=O)[O-] + [H]	361.9
C-H	C#CCC(=O)N[CH][N+](=O)[O-] + [H]	369.8
C-N	C#CC[C]=O + [NH]C[N+](=O)[O-]	412.3
C-N	C#CCC([NH])=O + [CH2][N+](=O)[O-]	414.8
N-H	C#CCC(=O)[N]C[N+](=O)[O-] + [H]	472.2
C-C	[C]#C + [CH2]C(=O)NC[N+](=O)[O-]	508.4
C-H	[C]#CCC(=O)NC[N+](=O)[O-] + [H]	560.1

**N#CCNc1cccc(Cc2ccccc2)c1**

bond	radicals formed	enthalpy of homolysis (kJ/mol)
C-N	[CH2]C#N + [NH]c1cccc(Cc2ccccc2)c1	266.3
C-H	N#C[CH]Nc1cccc(Cc2ccccc2)c1 + [H]	341.3
C-H	N#CCNc1cccc([CH]c2ccccc2)c1 + [H]	349.5
N-H	N#CC[N]c1cccc(Cc2ccccc2)c1 + [H]	368.8
C-C	[CH2]c1cccc(NCC#N)c1 + [c]1ccccc1	381.0
C-C	N#CCNc1c[c]ccc1 + [CH2]c1ccccc1	382.3
C-N	N#CC[NH] + [c]1cccc(Cc2ccccc2)c1	426.2
C-C	[C]#N + [CH2]Nc1cccc(Cc2ccccc2)c1	456.5
C-H	N#CCNc1[c]c(Cc2ccccc2)ccc1 + [H]	468.8
C-H	N#CCNc1cccc(Cc2c[c]ccc2)c1 + [H]	470.2
C-H	N#CCNc1c[c]cc(Cc2ccccc2)c1 + [H]	471.1
C-H	N#CCNc1cccc(Cc2[c]cccc2)c1 + [H]	471.4
C-H	N#CCNc1cccc(Cc2cc[c]cc2)c1 + [H]	471.9
C-H	N#CCNc1cc[c]c(Cc2ccccc2)c1 + [H]	474.0
C-H	N#CCNc1[c]ccc(Cc2ccccc2)c1 + [H]	475.3

**COC(=S)CSC**

bond	radicals formed	enthalpy of homolysis (kJ/mol)
C-O	[CH3] + CSCC([O])=S	244.1
C-S	[CH2]C(=S)OC + C[S]	260.9
C-S	COC(=S)C[S] + [CH3]	314.0
C-H	COC(=S)[CH]SC + [H]	337.6
C-C	CO[C]=S + [CH2]SC	343.2
C-H	[CH2]SCC(=S)OC + [H]	395.6
C-O	C[O] + CSC[C]=S	401.6
C-H	[CH2]OC(=S)CSC + [H]	415.9